Proton affinities, calculated (isolated molecules, 298.15 K, from a machine-learned potential, ±3 kJ/mol):

**O=C(OCF)c1cccc(-c2ccccc2)c1**

| ion formed | atom | proton affinity (kJ/mol) |
| --- | --- | --- |
| [OH+]=C(OCF)c1cccc(-c2ccccc2)c1 | O | 830 |

**O=C(OCF)c1cccc(C(F)(F)F)c1**

| ion formed | atom | proton affinity (kJ/mol) |
| --- | --- | --- |
| [OH+]=C(OCF)c1cccc(C(F)(F)F)c1 | O | 795 |

**O=C(OCF)c1cccc(CO)c1**

| ion formed | atom | proton affinity (kJ/mol) |
| --- | --- | --- |
| OCc1cccc(C(=[OH+])OCF)c1 | O | 839 |
| O=C(OCF)c1cccc(C[OH2+])c1 | O | 788 |